## Electron affinities of radicals (computed, isolated molecules, 298.15 K, ±0.5 kcal/mol)

| radical | anion | electron affinity (kcal/mol) |
| --- | --- | --- |
| [O]C1CN(Br)CCO1 | [O-]C1CN(Br)CCO1 | 62.8 |
| COC1=N[N]N=N1 | COc1nn[n-]n1 | 83.6 |
| [CH2]C(=O)CCC(C)N | [CH2-]C(=O)CCC(C)N | 46.9 |
| CC(=O)[CH]CC(C)N | CC(=O)[CH-]CC(C)N | 43.9 |
| CC(=O)CCC(C)[NH] | CC(=O)CCC(C)[NH-] | 27.5 |
| COC(=O)[C](N)C(=O)O | COC(=O)[C-](N)C(=O)O | 52.3 |
| [NH]c1ocnc1C(=O)O | [NH-]c1ocnc1C(=O)O | 62.2 |
| Nc1ocnc1C([O])=O | Nc1ocnc1C(=O)[O-] | 85.6 |
| [CH2]C(=O)NC1=NOCC1 | [CH2-]C(=O)NC1=NOCC1 | 50.7 |
| CC(=O)[N]C1=NOCC1 | CC(=O)[N-]C1=NOCC1 | 62.6 |
| CCC([NH])CC(=O)OC | CCC([NH-])CC(=O)OC | 24.8 |
| CCC(N)[CH]C(=O)OC | CCC(N)[CH-]C(=O)OC | 40.8 |